## Isomers, computed (isolated molecules, 298.15 K)

### C15H16O (±0.3 kcal/mol)

isomer                               enthalpy above the lowest of these (kcal/mol)
C#C[C@@H](C=C)C[C@@H](C=C)Oc1ccccc1  0.0
C#C[C@@H](C=C)C[C@H](C=C)Oc1ccccc1   1.1

### C5H7NS3 (±0.19 kcal/mol)

isomer                         enthalpy above the lowest of these (kcal/mol)
C1S[C@@H]2SC[C@@]23N[C@H]3S1   0.0
C1S[C@@H]2SC[C@]23N[C@@H]3S1   8.1
C1S[C@@H]2SC[C@@]23N[C@@H]3S1  27.4

### C5H5NO3 (±0.4 kcal/mol)

isomer            enthalpy above the lowest of these (kcal/mol)
Oc1cc(O)nc(O)c1   0.0
CC(=O)Oc1ncco1    23.0
COC(=O)c1cocn1    24.3
COc1nc(C=O)co1    38.6
CC(=O)c1cc(O)on1  48.2

### C4H4ClNO2 (±0.18 kcal/mol)

isomer             enthalpy above the lowest of these (kcal/mol)
O=C(O)/C=C/C=N/Cl  0.0
O=C(O)/C=C\C=N\Cl  1.0
O=C(O)/C=C/C=N\Cl  1.4
O=C(O)/C=C\C=N/Cl  2.7

### C4H9N3O3 (±0.5 kcal/mol)

isomer                    enthalpy above the lowest of these (kcal/mol)
CC(=O)NNC(=O)NCO          0.0
CO/C(C[N+](=O)[O-])=N/CN  83.9

### C11H17N3OS2 (±0.3 kcal/mol)

isomer                                    enthalpy above the lowest of these (kcal/mol)
c1nnc(CS[C@@H]2NCC[C@H]3CCCO[C@@H]32)s1   0.0
c1nnc(CS[C@@H]2NCC[C@@H]3CCCO[C@H]32)s1   0.5
c1nnc(CS[C@@H]2NCC[C@@H]3CCCO[C@@H]32)s1  6.1
c1nnc(CS[C@@H]2NCC[C@H]3CCCO[C@H]32)s1    6.5

### C10H10ClF3N2O2S (±0.3 kcal/mol)

isomer                                          enthalpy above the lowest of these (kcal/mol)
CS(=O)(=O)[C@@H]1C[C@@H](Cl)Cc2c1ncnc2C(F)(F)F  0.0
CS(=O)(=O)[C@@H]1C[C@H](Cl)Cc2c1ncnc2C(F)(F)F   1.7

### C5H11Cl (±0.3 kcal/mol)

isomer          enthalpy above the lowest of these (kcal/mol)
CC(C)CCCl       0.0
CC[C@@H](C)CCl  0.0